Conformers, computed (isolated molecules, atoms numbered as in the SMILES, hydrogens last, from a machine-learned potential, ±0.4 kJ/mol):

C[C@](O)(CC(=O)O)[C@@H]1CNC[C@H]1N:

| conformer | shape | relative energy (kJ/mol) |
| --- | --- | --- |
| 1 | C1-C2-O3-H17 86°; C1-C2-C4-C5 59°; C2-C4-C5-O6 -139°; C4-C5-O7-H20 -7°; C1-C2-C8-C9 -56°; hydrogen bond O3-H···N10 1.90 Å; hydrogen bond O7-H···O3 1.75 Å | 0.0 |
| 2 | C1-C2-O3-H17 -68°; C1-C2-C4-C5 65°; C2-C4-C5-O6 23°; C4-C5-O7-H20 -177°; C1-C2-C8-C9 -56°; hydrogen bond O3-H···O6 1.99 Å | 0.7 |
| 3 | C1-C2-O3-H17 95°; C1-C2-C4-C5 59°; C2-C4-C5-O6 -136°; C4-C5-O7-H20 -7°; C1-C2-C8-C9 -59°; hydrogen bond O3-H···N10 1.91 Å; hydrogen bond O7-H···O3 1.76 Å | 2.5 |
| 4 | C1-C2-O3-H17 -69°; C1-C2-C4-C5 64°; C2-C4-C5-O6 24°; C4-C5-O7-H20 -177°; C1-C2-C8-C9 180°; hydrogen bond O3-H···O6 1.98 Å | 2.5 |
| 5 | C1-C2-O3-H17 -168°; C1-C2-C4-C5 175°; C2-C4-C5-O6 -34°; C4-C5-O7-H20 178°; C1-C2-C8-C9 67°; hydrogen bond O3-H···O6 1.99 Å | 4.9 |

C#C[C@H](CC=O)CC(F)F:

| conformer | shape | relative energy (kJ/mol) |
| --- | --- | --- |
| 1 | C2-C3-C4-C5 167°; C3-C4-C5-O6 -6°; C2-C3-C7-C8 -60°; C3-C7-C8-F9 179° | 0.0 |
| 2 | C2-C3-C4-C5 153°; C3-C4-C5-O6 -10°; C2-C3-C7-C8 -179°; C3-C7-C8-F9 170° | 2.1 |
| 3 | C2-C3-C4-C5 60°; C3-C4-C5-O6 -139°; C2-C3-C7-C8 -60°; C3-C7-C8-F9 -62° | 4.5 |
| 4 | C2-C3-C4-C5 -62°; C3-C4-C5-O6 -119°; C2-C3-C7-C8 -61°; C3-C7-C8-F9 -62° | 4.7 |
| 5 | C2-C3-C4-C5 171°; C3-C4-C5-O6 125°; C2-C3-C7-C8 -62°; C3-C7-C8-F9 -180° | 4.8 |

CN(C)[C@H]1CCO[C@H](C(=O)CSc2ncn[nH]2)N1:

| conformer | shape | relative energy (kJ/mol) |
| --- | --- | --- |
| 1 | C1-N2-C4-C5 -177°; O7-C8-C9-O10 -171°; C8-C9-C11-S12 -122°; C9-C11-S12-C13 78°; C11-S12-C13-N14 177°; N2 on C4 axial; C9 on C8 equatorial; hydrogen bond N17-H···O7 1.85 Å | 0.0 |
| 2 | C1-N2-C4-C5 49°; O7-C8-C9-O10 -142°; C8-C9-C11-S12 177°; C9-C11-S12-C13 68°; C11-S12-C13-N14 18°; N2 on C4 equatorial; C9 on C8 axial | 1.4 |
| 3 | C1-N2-C4-C5 50°; O7-C8-C9-O10 -134°; C8-C9-C11-S12 -159°; C9-C11-S12-C13 -78°; C11-S12-C13-N14 -122°; N2 on C4 equatorial; C9 on C8 axial; hydrogen bond N17-H···O10 2.04 Å | 4.5 |
| 4 | C1-N2-C4-C5 167°; O7-C8-C9-O10 -141°; C8-C9-C11-S12 176°; C9-C11-S12-C13 68°; C11-S12-C13-N14 21°; N2 on C4 equatorial; C9 on C8 axial | 5.6 |
| 5 | C1-N2-C4-C5 50°; O7-C8-C9-O10 -136°; C8-C9-C11-S12 174°; C9-C11-S12-C13 -178°; C11-S12-C13-N14 2°; N2 on C4 equatorial; C9 on C8 axial | 8.4 |

CN(C)[C@H]1CCO[C@@H](C(=O)CSc2ncn[nH]2)N1:

| conformer | shape | relative energy (kJ/mol) |
| --- | --- | --- |
| 1 | C1-N2-C4-C5 51°; O7-C8-C9-O10 113°; C8-C9-C11-S12 -34°; C9-C11-S12-C13 -63°; C11-S12-C13-N14 19°; N2 on C4 equatorial; C9 on C8 equatorial | 0.0 |
| 2 | C1-N2-C4-C5 51°; O7-C8-C9-O10 118°; C8-C9-C11-S12 130°; C9-C11-S12-C13 83°; C11-S12-C13-N14 135°; N2 on C4 equatorial; C9 on C8 equatorial; hydrogen bond N17-H···O10 1.98 Å | 0.5 |
| 3 | C1-N2-C4-C5 54°; O7-C8-C9-O10 49°; C8-C9-C11-S12 -81°; C9-C11-S12-C13 83°; C11-S12-C13-N14 26°; N2 on C4 equatorial; C9 on C8 equatorial | 3.7 |
| 4 | C1-N2-C4-C5 49°; O7-C8-C9-O10 2°; C8-C9-C11-S12 -175°; C9-C11-S12-C13 -72°; C11-S12-C13-N14 -111°; N2 on C4 equatorial; C9 on C8 equatorial; hydrogen bond N17-H···O10 2.12 Å | 6.6 |
| 5 | C1-N2-C4-C5 168°; O7-C8-C9-O10 24°; C8-C9-C11-S12 -155°; C9-C11-S12-C13 -77°; C11-S12-C13-N14 -120°; N2 on C4 equatorial; C9 on C8 equatorial; hydrogen bond N17-H···O10 2.04 Å | 7.4 |

N#Cc1ccc(C(=O)CC(=O)CC(=O)O)cc1:

| conformer | shape | relative energy (kJ/mol) |
| --- | --- | --- |
| 1 | C5-C6-C7-O8 177°; C6-C7-C9-C10 -73°; C7-C9-C10-O11 -5°; C9-C10-C12-C13 -74°; C10-C12-C13-O14 6° | 0.0 |
| 2 | C5-C6-C7-O8 164°; C6-C7-C9-C10 90°; C7-C9-C10-O11 -102°; C9-C10-C12-C13 73°; C10-C12-C13-O14 -10° | 0.9 |
| 3 | C5-C6-C7-O8 -3°; C6-C7-C9-C10 -174°; C7-C9-C10-O11 -134°; C9-C10-C12-C13 32°; C10-C12-C13-O14 3° | 1.0 |
| 4 | C5-C6-C7-O8 164°; C6-C7-C9-C10 92°; C7-C9-C10-O11 -127°; C9-C10-C12-C13 -89°; C10-C12-C13-O14 4° | 1.7 |

CN(c1nnccc1S)[C@H]1CCC[C@H]2C[C@@H]3CCCC[C@H]3N[C@H]21:

| conformer | shape | relative energy (kJ/mol) |
| --- | --- | --- |
| 1 | C1-N2-C3-N4 -59°; C7-C8-S9-H29 -179°; C1-N2-C10-C11 178°; N2 on C10 equatorial; C15 on C14 equatorial; N22 on C23 axial; C13 on C14 axial; C17 on C16 equatorial; C20 on C21 equatorial; C10 on C23 equatorial; C15 on C16 equatorial; N22 on C21 equatorial | 0.0 |
| 2 | C1-N2-C3-N4 -32°; C7-C8-S9-H29 164°; C1-N2-C10-C11 -37°; N2 on C10 equatorial; C15 on C14 equatorial; N22 on C23 axial; C13 on C14 axial; C17 on C16 equatorial; C20 on C21 equatorial; C10 on C23 equatorial; C15 on C16 equatorial; N22 on C21 equatorial | 0.1 |
| 3 | C1-N2-C3-N4 -68°; C7-C8-S9-H29 2°; C1-N2-C10-C11 176°; N2 on C10 equatorial; C15 on C14 equatorial; N22 on C23 axial; C13 on C14 axial; C17 on C16 equatorial; C20 on C21 equatorial; C10 on C23 equatorial; C15 on C16 equatorial; N22 on C21 equatorial | 3.4 |
| 4 | C1-N2-C3-N4 -31°; C7-C8-S9-H29 0°; C1-N2-C10-C11 -34°; N2 on C10 equatorial; C15 on C14 equatorial; N22 on C23 axial; C13 on C14 axial; C17 on C16 equatorial; C20 on C21 equatorial; C10 on C23 equatorial; C15 on C16 equatorial; N22 on C21 equatorial | 5.1 |
| 5 | C1-N2-C3-N4 -21°; C7-C8-S9-H29 -110°; C1-N2-C10-C11 -25°; N2 on C10 equatorial; C15 on C14 equatorial; N22 on C23 axial; C13 on C14 axial; C17 on C16 equatorial; C20 on C21 equatorial; C10 on C23 equatorial; C15 on C16 equatorial; N22 on C21 equatorial | 19.4 |